Calculated conformers (isolated molecules, atoms numbered as in the SMILES, hydrogens last, machine-learned potential, ±0.004 eV):

**C[Si](C)(C)[C@@H]1[C@@H]2[C@@H](Cc3ccccc3)[C@@H]21**

| conformer | shape | ΔE (eV) |
| --- | --- | --- |
| 1 | C1-Si2-C5-C6 -142°; C6-C7-C8-C9 -89°; C7-C8-C9-C10 -161° | 0.000 |
| 2 | C1-Si2-C5-C6 98°; C6-C7-C8-C9 -94°; C7-C8-C9-C10 40° | 0.003 |
| 3 | C1-Si2-C5-C6 -144°; C6-C7-C8-C9 37°; C7-C8-C9-C10 -90° | 0.005 |
| 4 | C1-Si2-C5-C6 -26°; C6-C7-C8-C9 156°; C7-C8-C9-C10 79° | 0.005 |
| 5 | C1-Si2-C5-C6 -25°; C6-C7-C8-C9 158°; C7-C8-C9-C10 93° | 0.005 |

**CN(CCc1ccccc1)C(=O)CC=O**

| conformer | shape | ΔE (eV) |
| --- | --- | --- |
| 1 | C1-N2-C3-C4 72°; N2-C3-C4-C5 65°; C3-C4-C5-C6 91°; C1-N2-C11-O12 2°; N2-C11-C13-C14 178° | 0.000 |
| 2 | C1-N2-C3-C4 100°; N2-C3-C4-C5 -56°; C3-C4-C5-C6 93°; C1-N2-C11-O12 -177°; N2-C11-C13-C14 -86° | 0.007 |
| 3 | C1-N2-C3-C4 101°; N2-C3-C4-C5 -52°; C3-C4-C5-C6 95°; C1-N2-C11-O12 -177°; N2-C11-C13-C14 79° | 0.018 |
| 4 | C1-N2-C3-C4 63°; N2-C3-C4-C5 49°; C3-C4-C5-C6 58°; C1-N2-C11-O12 -178°; N2-C11-C13-C14 -70° | 0.020 |
| 5 | C1-N2-C3-C4 101°; N2-C3-C4-C5 -54°; C3-C4-C5-C6 94°; C1-N2-C11-O12 -177°; N2-C11-C13-C14 178° | 0.041 |

**CCNS(=O)(=O)c1ncc(NC(=O)Nc2ccccc2)o1**

| conformer | shape | ΔE (eV) |
| --- | --- | --- |
| 1 | C1-C2-N3-S4 -164°; C2-N3-S4-O5 179°; N3-S4-C7-N8 -15°; C9-C10-N11-C12 -1°; C10-N11-C12-O13 0° | 0.000 |
| 2 | C1-C2-N3-S4 -163°; C2-N3-S4-O5 45°; N3-S4-C7-N8 -12°; C9-C10-N11-C12 3°; C10-N11-C12-O13 0° | 0.001 |
| 3 | C1-C2-N3-S4 97°; C2-N3-S4-O5 -177°; N3-S4-C7-N8 16°; C9-C10-N11-C12 3°; C10-N11-C12-O13 -1° | 0.033 |
| 4 | C1-C2-N3-S4 96°; C2-N3-S4-O5 170°; N3-S4-C7-N8 -31°; C9-C10-N11-C12 126°; C10-N11-C12-O13 -154° | 0.035 |
| 5 | C1-C2-N3-S4 -168°; C2-N3-S4-O5 48°; N3-S4-C7-N8 79°; C9-C10-N11-C12 4°; C10-N11-C12-O13 -3° | 0.081 |

**C[C@@H](c1ccc(N)nc1C(F)F)[C@@H]1c2ncsc2O[C@H]1P(C)C**

| conformer | shape | ΔE (eV) |
| --- | --- | --- |
| 1 | C1-C2-C3-C4 58°; C5-C6-N7-H30 -163°; N8-C9-C10-F11 120°; C1-C2-C13-C14 -67°; O19-C20-P21-C22 -51° | 0.000 |
| 2 | C1-C2-C3-C4 59°; C5-C6-N7-H30 29°; N8-C9-C10-F11 119°; C1-C2-C13-C14 -67°; O19-C20-P21-C22 75° | 0.078 |
| 3 | C1-C2-C3-C4 61°; C5-C6-N7-H30 -164°; N8-C9-C10-F11 120°; C1-C2-C13-C14 -178°; O19-C20-P21-C22 -50° | 0.086 |
| 4 | C1-C2-C3-C4 34°; C5-C6-N7-H30 165°; N8-C9-C10-F11 120°; C1-C2-C13-C14 49°; O19-C20-P21-C22 -69° | 0.121 |

**C[C@@H](c1ccc(N)nc1C(F)F)[C@H]1c2ncsc2O[C@@H]1P(C)C**

| conformer | shape | ΔE (eV) |
| --- | --- | --- |
| 1 | C1-C2-C3-C4 66°; C5-C6-N7-H30 28°; N8-C9-C10-F11 118°; C1-C2-C13-C14 66°; O19-C20-P21-C22 -52° | 0.000 |
| 2 | C1-C2-C3-C4 68°; C5-C6-N7-H30 -164°; N8-C9-C10-F11 119°; C1-C2-C13-C14 68°; O19-C20-P21-C22 -51° | 0.001 |
| 3 | C1-C2-C3-C4 75°; C5-C6-N7-H30 -164°; N8-C9-C10-F11 118°; C1-C2-C13-C14 -36°; O19-C20-P21-C22 -52° | 0.044 |

**C[C@@H](c1ccc(N)nc1C(F)F)[C@H]1c2ncsc2O[C@H]1P(C)C**

| conformer | shape | ΔE (eV) |
| --- | --- | --- |
| 1 | C1-C2-C3-C4 41°; C5-C6-N7-H30 -164°; N8-C9-C10-F11 -120°; C1-C2-C13-C14 -48°; O19-C20-P21-C22 -60° | 0.000 |
| 2 | C1-C2-C3-C4 50°; C5-C6-N7-H30 -29°; N8-C9-C10-F11 125°; C1-C2-C13-C14 -34°; O19-C20-P21-C22 -63° | 0.076 |
| 3 | C1-C2-C3-C4 73°; C5-C6-N7-H30 -30°; N8-C9-C10-F11 3°; C1-C2-C13-C14 -28°; O19-C20-P21-C22 42° | 0.116 |
| 4 | C1-C2-C3-C4 73°; C5-C6-N7-H30 -29°; N8-C9-C10-F11 -119°; C1-C2-C13-C14 59°; O19-C20-P21-C22 -152° | 0.153 |
| 5 | C1-C2-C3-C4 43°; C5-C6-N7-H30 -29°; N8-C9-C10-F11 105°; C1-C2-C13-C14 -35°; O19-C20-P21-C22 40° | 0.178 |